**Heats of reaction (computed, isolated molecules, 298.15 K, ±0.6 kcal/mol)**

| reaction | ΔH (kcal/mol) | ΔG (kcal/mol) |
| --- | --- | --- |
| N#Cc1nccc(S)n1 + ClCl (chlorine) ⇌ N#Cc1nc(S)cc(Cl)n1 + Cl (hydrogen chloride) | -29.2 | -28.8 |
| NCC=CC=CCO + C (methane) ⇌ CC=CC=CCN + CO (methanol) | 4.9 | 2.9 |